# Bond dissociation enthalpy by substituent (computed, isolated molecules, 298.15 K, ±0.02 eV)

substituent	molecule	product	bond dissociation enthalpy (eV)
bromo	CSc1cccc(CCBr)c1	CSc1c[c]ccc1 + [CH2]CBr	4.370
ethyl	CCCCc1cccc(SC)c1	[CH2]CCC + CSc1c[c]ccc1	4.417
mercapto	CSc1cccc(CCS)c1	CSc1c[c]ccc1 + [CH2]CS	4.422
H	CCc1cccc(SC)c1	[CH2]C + CSc1c[c]ccc1	4.427
dimethylamino	CSc1cccc(CCN(C)C)c1	CSc1c[c]ccc1 + [CH2]CN(C)C	4.433
tert-butyl	CSc1cccc(CCC(C)(C)C)c1	CSc1c[c]ccc1 + [CH2]CC(C)(C)C	4.436
aminomethyl	CSc1cccc(CCCN)c1	CSc1c[c]ccc1 + [CH2]CCN	4.443
chloro	CSc1cccc(CCCl)c1	CSc1c[c]ccc1 + [CH2]CCl	4.448
methylthio	CSCCc1cccc(SC)c1	[CH2]CSC + CSc1c[c]ccc1	4.451
methyl	CCCc1cccc(SC)c1	[CH2]CC + CSc1c[c]ccc1	4.453
vinyl	C=CCCc1cccc(SC)c1	[CH2]CC=C + CSc1c[c]ccc1	4.460
isopropyl	CSc1cccc(CCC(C)C)c1	CSc1c[c]ccc1 + [CH2]CC(C)C	4.463
formyl	CSc1cccc(CCC=O)c1	CSc1c[c]ccc1 + [CH2]CC=O	4.467
cyclopropyl	CSc1cccc(CCC2CC2)c1	CSc1c[c]ccc1 + [CH2]CC1CC1	4.474
ethynyl	C#CCCc1cccc(SC)c1	C#CC[CH2] + CSc1c[c]ccc1	4.484
carboxy	CSc1cccc(CCC(=O)O)c1	CSc1c[c]ccc1 + [CH2]CC(=O)O	4.485
trifluoromethyl	CSc1cccc(CCC(F)(F)F)c1	CSc1c[c]ccc1 + [CH2]CC(F)(F)F	4.486
fluoro	CSc1cccc(CCF)c1	CSc1c[c]ccc1 + [CH2]CF	4.489
hydroxymethyl	CSc1cccc(CCCO)c1	CSc1c[c]ccc1 + [CH2]CCO	4.492
methoxy	COCCc1cccc(SC)c1	[CH2]COC + CSc1c[c]ccc1	4.493
acetyl	CSc1cccc(CCC(C)=O)c1	CSc1c[c]ccc1 + [CH2]CC(C)=O	4.496
methoxycarbonyl	COC(=O)CCc1cccc(SC)c1	[CH2]CC(=O)OC + CSc1c[c]ccc1	4.498
methylsulfonyl	CSc1cccc(CCS(C)(=O)=O)c1	CSc1c[c]ccc1 + [CH2]CS(C)(=O)=O	4.498
cyano	CSc1cccc(CCC#N)c1	CSc1c[c]ccc1 + [CH2]CC#N	4.500
amino	CSc1cccc(CCN)c1	CSc1c[c]ccc1 + [CH2]CN	4.507
hydroxy	CSc1cccc(CCO)c1	CSc1c[c]ccc1 + [CH2]CO	4.517
acetoxy	CSc1cccc(CCOC(C)=O)c1	CSc1c[c]ccc1 + [CH2]COC(C)=O	4.522
benzyl	CSc1cccc(CCCc2ccccc2)c1	CSc1c[c]ccc1 + [CH2]CCc1ccccc1	4.525
carbamoyl	CSc1cccc(CCC(N)=O)c1	CSc1c[c]ccc1 + [CH2]CC(N)=O	4.526
nitro	CSc1cccc(CC[N+](=O)[O-])c1	CSc1c[c]ccc1 + [CH2]C[N+](=O)[O-]	4.539
acetamido	CSc1cccc(CCNC(C)=O)c1	CSc1c[c]ccc1 + [CH2]CNC(C)=O	4.560
phenyl	CSc1cccc(CCc2ccccc2)c1	CSc1c[c]ccc1 + [CH2]Cc1ccccc1	4.569

substituent	molecule	product	bond dissociation enthalpy (eV)
tert-butyl	CC(C)(C)c1ccc(S(C)(=O)=O)cn1	CC(C)(C)c1ccc(S(C)(=O)=O)[c]n1 + [H]	4.660
isopropyl	CC(C)c1ccc(S(C)(=O)=O)cn1	CC(C)c1ccc(S(C)(=O)=O)[c]n1 + [H]	4.673
benzyl	CS(=O)(=O)c1ccc(Cc2ccccc2)nc1	CS(=O)(=O)c1[c]nc(Cc2ccccc2)cc1 + [H]	4.673
vinyl	C=Cc1ccc(S(C)(=O)=O)cn1	C=Cc1ccc(S(C)(=O)=O)[c]n1 + [H]	4.674
dimethylamino	CN(C)c1ccc(S(C)(=O)=O)cn1	CN(C)c1ccc(S(C)(=O)=O)[c]n1 + [H]	4.675
methyl	Cc1ccc(S(C)(=O)=O)cn1	Cc1ccc(S(C)(=O)=O)[c]n1 + [H]	4.678
ethyl	CCc1ccc(S(C)(=O)=O)cn1	CCc1ccc(S(C)(=O)=O)[c]n1 + [H]	4.678
phenyl	CS(=O)(=O)c1ccc(-c2ccccc2)nc1	CS(=O)(=O)c1[c]nc(-c2ccccc2)cc1 + [H]	4.679
cyclopropyl	CS(=O)(=O)c1ccc(C2CC2)nc1	CS(=O)(=O)c1[c]nc(C2CC2)cc1 + [H]	4.684
aminomethyl	CS(=O)(=O)c1ccc(CN)nc1	CS(=O)(=O)c1[c]nc(CN)cc1 + [H]	4.686
ethynyl	C#Cc1ccc(S(C)(=O)=O)cn1	C#Cc1ccc(S(C)(=O)=O)[c]n1 + [H]	4.697
H	3-methylsulfonylpyridine, CS(=O)(=O)c1cccnc1	CS(=O)(=O)c1[c]nccc1 + [H]	4.697
methoxycarbonyl	COC(=O)c1ccc(S(C)(=O)=O)cn1	COC(=O)c1ccc(S(C)(=O)=O)[c]n1 + [H]	4.702
amino	CS(=O)(=O)c1ccc(N)nc1	CS(=O)(=O)c1[c]nc(N)cc1 + [H]	4.714
acetyl	CC(=O)c1ccc(S(C)(=O)=O)cn1	CC(=O)c1ccc(S(C)(=O)=O)[c]n1 + [H]	4.719
methylthio	CSc1ccc(S(C)(=O)=O)cn1	CSc1ccc(S(C)(=O)=O)[c]n1 + [H]	4.722
mercapto	CS(=O)(=O)c1ccc(S)nc1	CS(=O)(=O)c1[c]nc(S)cc1 + [H]	4.731
formyl	CS(=O)(=O)c1ccc(C=O)nc1	CS(=O)(=O)c1[c]nc(C=O)cc1 + [H]	4.731
trifluoromethyl	CS(=O)(=O)c1ccc(C(F)(F)F)nc1	CS(=O)(=O)c1[c]nc(C(F)(F)F)cc1 + [H]	4.736
cyano	CS(=O)(=O)c1ccc(C#N)nc1	CS(=O)(=O)c1[c]nc(C#N)cc1 + [H]	4.737
acetamido	CC(=O)Nc1ccc(S(C)(=O)=O)cn1	CC(=O)Nc1ccc(S(C)(=O)=O)[c]n1 + [H]	4.741
methoxy	COc1ccc(S(C)(=O)=O)cn1	COc1ccc(S(C)(=O)=O)[c]n1 + [H]	4.741
carbamoyl	CS(=O)(=O)c1ccc(C(N)=O)nc1	CS(=O)(=O)c1[c]nc(C(N)=O)cc1 + [H]	4.743
chloro	CS(=O)(=O)c1ccc(Cl)nc1	CS(=O)(=O)c1[c]nc(Cl)cc1 + [H]	4.745
bromo	CS(=O)(=O)c1ccc(Br)nc1	CS(=O)(=O)c1[c]nc(Br)cc1 + [H]	4.745
acetoxy	CC(=O)Oc1ccc(S(C)(=O)=O)cn1	CC(=O)Oc1ccc(S(C)(=O)=O)[c]n1 + [H]	4.749
hydroxymethyl	CS(=O)(=O)c1ccc(CO)nc1	CS(=O)(=O)c1[c]nc(CO)cc1 + [H]	4.752
methylsulfonyl	CS(=O)(=O)c1ccc(S(C)(=O)=O)nc1	CS(=O)(=O)c1[c]nc(S(C)(=O)=O)cc1 + [H]	4.760
nitro	CS(=O)(=O)c1ccc([N+](=O)[O-])nc1	CS(=O)(=O)c1[c]nc([N+](=O)[O-])cc1 + [H]	4.766
hydroxy	CS(=O)(=O)c1ccc(O)nc1	CS(=O)(=O)c1[c]nc(O)cc1 + [H]	4.768
fluoro	CS(=O)(=O)c1ccc(F)nc1	CS(=O)(=O)c1[c]nc(F)cc1 + [H]	4.769
carboxy	CS(=O)(=O)c1ccc(C(=O)O)nc1	CS(=O)(=O)c1[c]nc(C(=O)O)cc1 + [H]	4.788

substituent	molecule	product	bond dissociation enthalpy (eV)
vinyl	C=CCNS(C)(=O)=O	[CH2]C=C + CS([NH])(=O)=O	3.164
ethynyl	C#CCNS(C)(=O)=O	C#C[CH2] + CS([NH])(=O)=O	3.246
phenyl	CS(=O)(=O)NCc1ccccc1	CS([NH])(=O)=O + [CH2]c1ccccc1	3.323
cyano	CS(=O)(=O)NCC#N	CS([NH])(=O)=O + [CH2]C#N	3.346
formyl	CS(=O)(=O)NCC=O	CS([NH])(=O)=O + [CH2]C=O	3.498
methylthio	CSCNS(C)(=O)=O	[CH2]SC + CS([NH])(=O)=O	3.522
mercapto	CS(=O)(=O)NCS	CS([NH])(=O)=O + [CH2]S	3.569
acetyl	CC(=O)CNS(C)(=O)=O	[CH2]C(C)=O + CS([NH])(=O)=O	3.594
dimethylamino	CN(C)CNS(C)(=O)=O	[CH2]N(C)C + CS([NH])(=O)=O	3.597
carboxy	CS(=O)(=O)NCC(=O)O	CS([NH])(=O)=O + [CH2]C(=O)O	3.619
methoxycarbonyl	COC(=O)CNS(C)(=O)=O	[CH2]C(=O)OC + CS([NH])(=O)=O	3.640
amino	CS(=O)(=O)NCN	CS([NH])(=O)=O + [CH2]N	3.698
carbamoyl	CS(=O)(=O)NCC(N)=O	CS([NH])(=O)=O + [CH2]C(N)=O	3.700
cyclopropyl	CS(=O)(=O)NCC1CC1	CS([NH])(=O)=O + [CH2]C1CC1	3.743
acetamido	CC(=O)NCNS(C)(=O)=O	[CH2]NC(C)=O + CS([NH])(=O)=O	3.762
H	CNS(C)(=O)=O	[CH3] + CS([NH])(=O)=O	3.765
chloro	CS(=O)(=O)NCCl	CS([NH])(=O)=O + [CH2]Cl	3.810
methyl	CCNS(C)(=O)=O	[CH2]C + CS([NH])(=O)=O	3.815
ethyl	CCCNS(C)(=O)=O	[CH2]CC + CS([NH])(=O)=O	3.837
trifluoromethyl	CS(=O)(=O)NCC(F)(F)F	CS([NH])(=O)=O + [CH2]C(F)(F)F	3.851
bromo	CS(=O)(=O)NCBr	CS([NH])(=O)=O + [CH2]Br	3.851
nitro	CS(=O)(=O)NC[N+](=O)[O-]	CS([NH])(=O)=O + [CH2][N+](=O)[O-]	3.854
isopropyl	CC(C)CNS(C)(=O)=O	[CH2]C(C)C + CS([NH])(=O)=O	3.857
methoxy	COCNS(C)(=O)=O	[CH2]OC + CS([NH])(=O)=O	3.858
tert-butyl	CC(C)(C)CNS(C)(=O)=O	[CH2]C(C)(C)C + CS([NH])(=O)=O	3.870
hydroxymethyl	CS(=O)(=O)NCCO	CS([NH])(=O)=O + [CH2]CO	3.907
benzyl	CS(=O)(=O)NCCc1ccccc1	CS([NH])(=O)=O + [CH2]Cc1ccccc1	3.924
aminomethyl	CS(=O)(=O)NCCN	CS([NH])(=O)=O + [CH2]CN	3.935
methylsulfonyl	CS(=O)(=O)CNS(C)(=O)=O	[CH2]S(C)(=O)=O + CS([NH])(=O)=O	3.936
acetoxy	CC(=O)OCNS(C)(=O)=O	[CH2]OC(C)=O + CS([NH])(=O)=O	3.954
hydroxy	CS(=O)(=O)NCO	CS([NH])(=O)=O + [CH2]O	3.964
fluoro	CS(=O)(=O)NCF	CS([NH])(=O)=O + [CH2]F	4.112